## Calculated vibrations of O=[N+]([O-])c1c(N(O)CO)ccc2ccc(Br)cc12, C11H9BrN2O4 (isolated molecules, harmonic)

Harmonic vibrations (cm^-1): 32, 46, 71, 83, 103, 121, 129, 156, 195, 218, 248, 265, 279, 322, 332, 340, 393, 421, 432, 457, 481, 532, 578, 598, 613, 668, 686, 698, 710, 751, 791, 808, 815, 856, 879, 885, 887, 974, 985, 991, 1042, 1050, 1083, 1096, 1102, 1166, 1175, 1223, 1245, 1285, 1320, 1343, 1361, 1390, 1406, 1414, 1418, 1425, 1454, 1484, 1506, 1540, 1592, 1616, 1637, 1676, 3074, 3166, 3186, 3188, 3206, 3216, 3238, 3822, 3832
Zero-point energy: 507 kJ/mol
Entropy at 298.15 K (vibrations below 60 cm^-1 counted as 60): 539.8 J/(mol K)
Rotational constants (GHz): 0.738, 0.165, 0.145